## Proton affinities of FC(F)(F)c1cc(Cl)[nH]n1 (calculated, isolated molecules, 298.15 K, ±0.5 kcal/mol)

ion formed: atom, proton affinity (kcal/mol)
- FC(F)(F)c1cc(Cl)[nH][nH+]1: N, 199.1